# Calculated reaction enthalpies from bond strengths (isolated molecules, 298.15 K, bond dissociation enthalpies in kcal/mol, ±0.6 kcal/mol)

CCN(C(=O)O)c1ccc(Cl)cc1 + C → CC(=O)O + CCNc1ccc(Cl)cc1: ΔH 7.6 kcal/mol
  broken: C-N in CCN(C(=O)O)c1ccc(Cl)cc1 84.7, C-H in C 104.7
  formed: C-C in CC(=O)O 93.8, N-H in CCNc1ccc(Cl)cc1 88.0